# Computed proton affinities (isolated molecules, 298.15 K, from a machine-learned potential, ±0.5 kcal/mol)

## CN(C)C1CCCC(Cl)O1

ion formed: atom; proton affinity (kcal/mol)
- C[NH+](C)C1CCCC(Cl)O1: N; 227.7

## CC#CCC(=O)C(C)=O

- CC#CCC(=[OH+])C(C)=O: O; 192.8
- CC#CCC(=O)C(C)=[OH+]: O; 192.0

## ClCCOCOCOc1ccccc1

- ClCCOCOC[OH+]c1ccccc1: O; 202.8
- ClCC[OH+]COCOc1ccccc1: O; 201.1
- ClCCOC[OH+]COc1ccccc1: O; 198.8

## C=CCNC(=O)CC(=O)N=[N+]=[N-]

- C=CCNC(=[OH+])CC(=O)N=[N+]=[N-]: O; 217.6

## CSC1CC(S)OC1=O

- CSC1CC(S)OC1=[OH+]: O; 200.8
- C[SH+]C1CC(S)OC1=O: S; 195.1
- CSC1CC(S)[OH+]C1=O: O; 183.0